Calculated conformers (gas phase, atoms numbered as in the SMILES, hydrogens last, ±0.1 kcal/mol):

NS(=O)(=O)[C@@]1(CO)C[C@H]2CCO[C@H]2N1:

conformer  shape                                                                                                                                       relative energy (kcal/mol)
1          H15-N1-S2-O3 -157°; N1-S2-C5-C6 97°; S2-C5-C6-O7 -178°; C5-C6-O7-H19 45°; hydrogen bond N1-H···O12 2.29 Å; hydrogen bond O7-H···N14 2.25 Å  0.00
2          H15-N1-S2-O3 -163°; N1-S2-C5-C6 106°; S2-C5-C6-O7 65°; C5-C6-O7-H19 -74°; hydrogen bond N1-H···O12 2.22 Å; hydrogen bond O7-H···O3 2.04 Å   0.13
3          H15-N1-S2-O3 91°; N1-S2-C5-C6 68°; S2-C5-C6-O7 -78°; C5-C6-O7-H19 58°; hydrogen bond N14-H···O7 2.28 Å                                      0.98
4          H15-N1-S2-O3 -9°; N1-S2-C5-C6 -47°; S2-C5-C6-O7 -172°; C5-C6-O7-H19 49°; hydrogen bond O7-H···N14 2.21 Å                                    1.58
5          H15-N1-S2-O3 -24°; N1-S2-C5-C6 73°; S2-C5-C6-O7 72°; C5-C6-O7-H19 -61°; hydrogen bond O7-H···O3 2.01 Å                                      2.12

O=C(O)c1cc(Br)n[nH]1:

conformer  shape                                relative energy (kcal/mol)
1          O1-C2-O3-H10 0°; O1-C2-C4-C5 -180°   0.00
2          O1-C2-O3-H10 0°; O1-C2-C4-C5 0°      1.00
3          O1-C2-O3-H10 180°; O1-C2-C4-C5 180°  4.90

CS(=O)(=O)[C@@H](CC=O)Cc1ccncc1:

conformer  shape                                                                                        relative energy (kcal/mol)
1          C1-S2-C5-C6 147°; S2-C5-C6-C7 -81°; C5-C6-C7-O8 -30°; S2-C5-C9-C10 67°; C5-C9-C10-C11 -108°  0.00
2          C1-S2-C5-C6 65°; S2-C5-C6-C7 -92°; C5-C6-C7-O8 1°; S2-C5-C9-C10 173°; C5-C9-C10-C11 113°     0.01
3          C1-S2-C5-C6 162°; S2-C5-C6-C7 -164°; C5-C6-C7-O8 7°; S2-C5-C9-C10 -99°; C5-C9-C10-C11 79°    0.95
4          C1-S2-C5-C6 156°; S2-C5-C6-C7 -86°; C5-C6-C7-O8 -24°; S2-C5-C9-C10 177°; C5-C9-C10-C11 117°  1.13
5          C1-S2-C5-C6 79°; S2-C5-C6-C7 -168°; C5-C6-C7-O8 7°; S2-C5-C9-C10 -82°; C5-C9-C10-C11 79°     1.15

COc1cnn([Si](C)(C)C)n1:

conformer  shape                                 relative energy (kcal/mol)
1          C1-O2-C3-C4 -180°; N5-N6-Si7-C8 0°    0.00
2          C1-O2-C3-C4 180°; N5-N6-Si7-C8 -180°  0.19
3          C1-O2-C3-C4 0°; N5-N6-Si7-C8 -1°      2.32
4          C1-O2-C3-C4 0°; N5-N6-Si7-C8 180°     2.53

CC#C[C@@H]1O[C@@H]1CC(C)=O:

conformer  shape                                relative energy (kcal/mol)
1          O5-C6-C7-C8 -161°; C6-C7-C8-C9 172°  0.00
2          O5-C6-C7-C8 -166°; C6-C7-C8-C9 178°  0.03
3          O5-C6-C7-C8 75°; C6-C7-C8-C9 -84°    0.12
4          O5-C6-C7-C8 88°; C6-C7-C8-C9 -158°   0.54
5          O5-C6-C7-C8 63°; C6-C7-C8-C9 27°     1.19

CC#C[C@@H]1O[C@H]1CC(C)=O:

conformer  shape                               relative energy (kcal/mol)
1          O5-C6-C7-C8 -77°; C6-C7-C8-C9 81°   0.00
2          O5-C6-C7-C8 33°; C6-C7-C8-C9 -97°   0.05
3          O5-C6-C7-C8 163°; C6-C7-C8-C9 176°  0.47
4          O5-C6-C7-C8 163°; C6-C7-C8-C9 -88°  1.01
5          O5-C6-C7-C8 162°; C6-C7-C8-C9 -94°  1.02